(KBr)16 clusters by shape (machine-learned potential, ±0.4 kcal/mol), computed:

| shape | neighbours per atom | length × width × height (Å) | energy above the lowest of the shapes tried (kcal/mol) |
| --- | --- | --- | --- |
| block of 2 × 2 × 8 atoms | 3.8 | 22.1 × 3.3 × 3.3 | 22.6 |
| hollow cage | 3.0 | 10.6 × 9.7 × 9.7 | 67.2 |
| block of 2 × 4 × 4 atoms | 4.0 | 9.7 × 9.7 × 3.3 | 0.0 |
| stack of 4 rings of 8 atoms | 3.5 | 9.6 × 7.8 × 7.8 | 35.4 |

Lowest (Å):
atom,x,y,z
K,0.206,0.255,0.245
Br,0.009,0.079,3.355
K,0.106,0.136,6.537
Br,0.057,0.166,9.684
Br,0.006,3.365,0.077
K,0.045,3.316,3.314
Br,-0.009,3.332,6.523
K,0.080,3.314,9.718
K,0.095,6.548,0.143
Br,-0.017,6.525,3.338
K,0.041,6.541,6.548
Br,-0.013,6.496,9.784
Br,0.054,9.696,0.177
K,0.079,9.721,3.325
Br,-0.016,9.777,6.508
K,0.171,9.608,9.618
Br,3.279,0.184,0.172
K,3.232,0.149,3.319
Br,3.328,0.087,6.502
K,3.129,0.254,9.613
K,3.228,3.332,0.146
Br,3.305,3.344,3.342
K,3.253,3.322,6.549
Br,3.302,3.364,9.784
Br,3.318,6.513,0.090
K,3.245,6.551,3.325
Br,3.303,6.529,6.532
K,3.208,6.545,9.727
K,3.126,9.624,0.262
Br,3.301,9.786,3.373
K,3.206,9.724,6.553
Br,3.244,9.693,9.700